Calculated reaction enthalpies from bond strengths (gas phase, 298.15 K, bond dissociation enthalpies in kcal/mol, ±0.5 kcal/mol):

C#CN1CCC(C(C)=O)CC1 + C (methane) -> CC(C)=O (acetone) + C#CN1CCCCC1; broken C-C in C#CN1CCC(C(C)=O)CC1 82.2, C-H in C (methane) 104.7; formed C-C in CC(C)=O (acetone) 84.2, C-H in C#CN1CCCCC1 99.4; ΔH 186.9 - 183.6 = 3.3 kcal/mol